Proton affinities (calculated, isolated molecules, 298.15 K, from a machine-learned potential, ±0.5 kcal/mol)

**NC=CC=CC(=O)O**

ion formed,atom,proton affinity (kcal/mol)
NC=CC=CC(O)=[OH+],O,217.5
[NH3+]C=CC=CC(=O)O,N,212.2

**C#CC(N)c1nn[nH]n1**

ion formed,atom,proton affinity (kcal/mol)
C#CC([NH3+])c1nn[nH]n1,N,213.5
C#CC(N)c1n[nH]n[nH+]1,N,210.0
C#CC(N)c1nn[nH][nH+]1,N,195.7
C#CC(N)c1n[nH][nH+]n1,N,188.6